Conformers of CS(=O)(=O)/C=C/C=C/C=C/[C@H]1CO1, computed (gas phase, atoms numbered as in the SMILES, hydrogens last, ±0.004 eV)

conformer: shape | energy above the lowest (eV)
1: C1-S2-C5-C6 -113°; C5-C6-C7-C8 179°; C7-C8-C9-C10 179°; C9-C10-C11-C12 152° | 0.000
2: C1-S2-C5-C6 113°; C5-C6-C7-C8 -179°; C7-C8-C9-C10 -179°; C9-C10-C11-C12 -67° | 0.015
3: C1-S2-C5-C6 -112°; C5-C6-C7-C8 179°; C7-C8-C9-C10 179°; C9-C10-C11-C12 -68° | 0.017